Computed dissociation curves (isolated molecules, molecules kept rigid in the shapes that they have in contact, zero with the same shapes far apart, machine-learned potential, ±0.4 kJ/mol):

C=C=CCl and FC(F)F (fluoroform), Cl···C

distance (Å): interaction energy (kJ/mol)
3.32: -7.0
3.52: -12.4
3.72: -13.7
3.92: -13.0
4.12: -11.5
4.42: -9.1
4.72: -6.9
5.22: -4.2
5.72: -2.6
6.72: -1.0
7.72: -0.4
9.72: -0.1

F[C@@H]1CSCS1 and N#Cc1ccccc1 (benzonitrile), S···C

3.27: -17.4
3.47: -24.8
3.67: -26.6
3.87: -25.4
4.07: -23.0
4.37: -18.8
4.67: -14.8
5.17: -9.7
5.67: -6.4
6.67: -3.0
7.67: -1.6
9.67: -0.6

OC=O and COC=O (methyl formate), H···O

1.45: -4.0
1.65: -24.6
1.85: -28.9
2.05: -26.7
2.25: -22.5
2.55: -16.2
2.85: -11.3
3.35: -6.2
3.85: -3.6
4.85: -1.3
5.85: -0.5
7.85: -0.2

C#C[SiH2]OC and COC (dimethyl ether), Si···O

3.03: -8.9
3.23: -15.7
3.43: -17.3
3.63: -16.4
3.83: -14.5
4.13: -11.3
4.43: -8.5
4.93: -5.1
5.43: -3.1
6.43: -1.3
7.43: -0.6
9.43: -0.2

ClC1C=C1 and C1CO1 (ethylene oxide), Cl···C

3.48: -11.7
3.68: -19.1
3.88: -20.9
4.08: -19.8
4.28: -17.6
4.58: -13.7
4.88: -10.3
5.38: -6.3
5.88: -3.9
6.88: -1.7
7.88: -0.9
9.88: -0.3

CCC(C)(C)N and CN (methylamine), H···N

1.89: -7.5
2.09: -15.7
2.29: -17.5
2.49: -16.5
2.69: -14.5
2.99: -11.2
3.29: -8.4
3.79: -5.2
4.29: -3.2
5.29: -1.4
6.29: -0.7
8.29: -0.3